Reaction energies (computed, gas phase, 298.15 K, machine-learned potential, ±0.5 kcal/mol):

reaction: ΔH (kcal/mol)
C=CCCC(Cl)SC + hydrogen, [H][H] ⇌ CCCCC(Cl)SC: -29.6
C=CCCC(Cl)SC ⇌ C=CCC=CSC + hydrogen chloride, Cl: 14.7
C=CCCC(Cl)SC + hydrogen chloride, Cl ⇌ CSC(Cl)CCCCCl: -14.2
C=CCCC(Cl)SC + water, O ⇌ CSC(Cl)CCC(C)O: -12.3
C=CCCC(Cl)SC + methane, C ⇌ propene, C=CC + CCC(Cl)SC: 3.0
C=CCCC(Cl)SC + hydrogen peroxide, OO ⇌ C=CCCC(Cl)S(C)=O + water, O: -51.4
C=CCCC(Cl)SC + methane, C ⇌ 1-butene, C=CCC + CSC(C)Cl: 3.5
C=CCCC(Cl)SC + chlorine, ClCl ⇌ C=CCCC(Cl)(Cl)SC + hydrogen chloride, Cl: -25.6
[SiH3]C1C=CC1 + chlorine, ClCl ⇌ [SiH3]C1(Cl)C=CC1 + hydrogen chloride, Cl: -30.4
[SiH3]C1C=CC1 + hydrogen, [H][H] ⇌ silylcyclobutane, [SiH3]C1CCC1: -31.1
[SiH3]C1C=CC1 + hydrogen chloride, Cl ⇌ [SiH3]C1CC(Cl)C1: -19.6
[SiH3]C1C=CC1 + water, O ⇌ OC1CCC1[SiH3]: -15.0
[SiH3]C1C=CC1 + bromine, BrBr ⇌ [SiH3]C1CC(Br)C1Br: -34.2
[SiH3]C1C=CC1 + hydrogen bromide, Br ⇌ [SiH3]C1CC(Br)C1: -21.3
[SiH3]C1C=CC1 + chlorine, ClCl ⇌ [SiH3]C1C=CC1Cl + hydrogen chloride, Cl: -30.5
[SiH3]C1C=CC1 + water, O ⇌ OC1CC([SiH3])C1: -14.7
C=CCCS(=O)(=O)C=C + hydrogen chloride, Cl ⇌ C=CS(=O)(=O)CCCCCl: -15.0
C=CCCS(=O)(=O)C=C + 1,3-butadiene, C=CC=C ⇌ C=CCCS(=O)(=O)C1CC=CCC1: -43.3
C=CCCS(=O)(=O)C=C + hydrogen bromide, Br ⇌ C=CCCS(=O)(=O)CCBr: -18.0
C=CCCS(=O)(=O)C=C + chlorine, ClCl ⇌ C=CC(Cl)CS(=O)(=O)C=C + hydrogen chloride, Cl: -28.2
C=CCCS(=O)(=O)C=C + methane, C ⇌ propene, C=CC + C=CS(=O)(=O)CC: 1.9
C=CCCS(=O)(=O)C=C + bromine, BrBr ⇌ C=CS(=O)(=O)CCC(Br)CBr: -30.3
C=CCCS(=O)(=O)C=C + hydrogen bromide, Br ⇌ C=CS(=O)(=O)CCCCBr: -17.2
C=CCCS(=O)(=O)C=C + water, O ⇌ C=CS(=O)(=O)CCCCO: -9.5
O=C(C=CO)CO + methanol, CO ⇌ COC(O)(C=CO)CO: 2.6
O=C(C=CO)CO + hydrogen bromide, Br ⇌ O=C(CO)C(Br)CO: -0.9
O=C(C=CO)CO + hydrogen, [H][H] ⇌ O=C(CO)CCO: -16.0
O=C(C=CO)CO + hydrogen chloride, Cl ⇌ O=C(CO)C(Cl)CO: 3.0
O=C(C=CO)CO + chlorine, ClCl ⇌ O=C(C=CO)C(O)Cl + hydrogen chloride, Cl: -31.0
O=C(C=CO)CO + methane, C ⇌ CC=CO + O=CCO: 21.0
O=C(C=CO)CO + water, O ⇌ OC=CC(O)(O)CO: 3.8
O=C(C=CO)CO + 1,3-butadiene, C=CC=C ⇌ O=C(CO)C1CC=CCC1O: -28.5
COCC#CCS + chlorine, ClCl ⇌ COC(Cl)C#CCS + hydrogen chloride, Cl: -30.6
COCC#CCS + methane, C ⇌ CC#CCOC + methanethiol, CS: 0.9
COCC#CCS + chlorine, ClCl ⇌ SCC#CCOCCl + hydrogen chloride, Cl: -32.5
COCC#CCS + methane, C ⇌ C#CCS + CCOC: 3.6
COCC#CCS + hydrogen, [H][H] ⇌ COCC=CCS: -42.7
N#CCC(O)S + chlorine, ClCl ⇌ N#CC(Cl)C(O)S + hydrogen chloride, Cl: -22.3
N#CCC(O)S + methane, C ⇌ hydrogen cyanide, C#N + CCC(O)S: 8.1
N#CCC(O)S ⇌ N#CCC(=O)S + hydrogen, [H][H]: 13.0
N#CCC(O)S + methane, C ⇌ CCC#N + OCS: 5.0
N#CCC(O)S + water, O ⇌ NC(=O)CC(O)S: -19.9
N#CCC(O)S ⇌ N#CC=CS + water, O: 7.8
N#CCC(O)S + chlorine, ClCl ⇌ N#CCC(O)(S)Cl + hydrogen chloride, Cl: -30.0
CPc1cccs1 + nitric acid, O[N+](=O)[O-] ⇌ CPc1sccc1[N+](=O)[O-] + water, O: -29.6
CPc1cccs1 + nitric acid, O[N+](=O)[O-] ⇌ CPc1cc([N+](=O)[O-])cs1 + water, O: -28.6
CPc1cccs1 + chlorine, ClCl ⇌ ClCPc1cccs1 + hydrogen chloride, Cl: -25.4
CPc1cccs1 + chlorine, ClCl ⇌ CPc1cc(Cl)cs1 + hydrogen chloride, Cl: -27.5
CPc1cccs1 + chlorine, ClCl ⇌ CPc1sccc1Cl + hydrogen chloride, Cl: -27.8
Fc1nnnn1C(F)F + chlorine, ClCl ⇌ Fc1nnnn1C(F)(F)Cl + hydrogen chloride, Cl: -22.1